# Geometry and vibrations (computed, gas phase, Å, at the energy minimum)

## COc1nccc([C@H]2CO2)n1, C7H8N2O2

19
COc1nccc([C@H]2CO2)n1 C7H8N2O2
H 2.2081 2.0326 -2.3770
N -0.3583 0.8477 0.3032
H 3.0796 2.2625 -0.8540
H 2.2081 3.6358 -1.5907
C -1.9091 -0.6110 1.3693
C 0.2104 -1.4721 0.3269
C 1.3530 -1.1510 -0.3768
H -0.0206 -2.4788 0.6360
O 1.0078 2.3003 -0.7021
N 1.6533 0.1007 -0.7443
C -2.8988 -1.5677 0.8628
C 2.2072 2.5638 -1.4285
C -0.6321 -0.4067 0.6425
C 0.7758 1.0275 -0.3789
O -2.0868 -1.8805 1.9921
H -2.2517 0.2437 1.9378
H -3.9465 -1.4069 1.0784
H -2.6670 -2.1278 -0.0347
H 2.0675 -1.9120 -0.6621

Frequencies (harmonic, cm-1): 55, 104, 144, 167, 186, 234, 277, 325, 371, 472, 523, 610, 638, 712, 760, 816, 854, 859, 895, 944, 1003, 1007, 1014, 1100, 1108, 1118, 1161, 1174, 1187, 1211, 1241, 1265, 1300, 1360, 1393, 1431, 1497, 1500, 1509, 1511, 1530, 1614, 1638, 3060, 3112, 3140, 3172, 3173, 3181, 3213, 3233
Zero-point energy: 93.1 kcal/mol
Entropy at 298.15 K (vibrations below 60 cm^-1 counted as 60): 403.5 J/(mol K)
Rotational constants (GHz): 3.224, 0.637, 0.554

## COc1nccc(CF)n1, C6H7FN2O

17
COc1nccc(CF)n1 C6H7FN2O
C -1.3780 -1.8649 1.7039
C 0.3147 1.4071 0.9561
H -0.6121 0.6075 2.7375
H -0.7624 -2.7621 1.6681
C -0.6586 -0.7288 1.0407
N 0.6468 1.2255 -0.3252
H 0.6777 1.7279 -2.8755
F -1.6514 -1.5698 3.0243
C 0.2963 0.0530 -0.8445
H -2.3182 -2.0566 1.1894
N -0.3430 -0.9433 -0.2312
H 1.4337 0.4199 -3.8264
H 0.5974 2.3584 1.3878
C -0.3489 0.4529 1.7048
O 0.5956 -0.2045 -2.1174
H 2.2309 1.0543 -2.3601
C 1.2794 0.8236 -2.8322

Frequencies (harmonic, cm-1): 59, 107, 166, 176, 203, 236, 282, 366, 447, 528, 621, 623, 642, 781, 814, 843, 931, 1006, 1008, 1044, 1085, 1119, 1130, 1187, 1211, 1240, 1265, 1297, 1362, 1391, 1429, 1495, 1498, 1499, 1509, 1513, 1618, 1639, 3061, 3073, 3127, 3142, 3174, 3181, 3246
Zero-point energy: 82.0 kcal/mol
Entropy at 298.15 K (vibrations below 60 cm^-1 counted as 60): 391.6 J/(mol K)
Rotational constants (GHz): 3.712, 0.771, 0.644

## COc1nccc(S(C)(=O)=O)n1, C6H8N2O3S

20
COc1nccc(S(C)(=O)=O)n1 C6H8N2O3S
H -3.4173 -1.7981 -0.1074
N -1.2669 -0.9609 -1.3100
H 2.0269 -0.6031 -1.9542
C 1.0712 -0.4951 -1.4679
H 2.1729 -0.0699 2.3839
O 2.1998 2.4928 -0.0087
H -3.7749 -0.3355 -1.0408
C 0.9229 0.2398 -0.3011
C -0.0933 -1.0788 -1.9371
S 2.3358 1.1179 0.3624
O -2.3923 -0.0917 0.4908
N -0.2150 0.3847 0.3541
C -1.2631 -0.2395 -0.1935
H 2.9343 1.5414 2.5389
C -3.5561 -0.7219 -0.0487
C 2.1131 0.9771 2.1022
H -0.0965 -1.6698 -2.8431
H 1.1539 1.4089 2.3675
O 3.4979 0.3769 -0.0299
H -4.3534 -0.4753 0.6426

Frequencies (harmonic, cm-1): 29, 85, 129, 136, 176, 194, 226, 254, 282, 288, 310, 366, 459, 491, 536, 546, 627, 678, 715, 788, 811, 853, 892, 978, 982, 1003, 1008, 1095, 1112, 1181, 1187, 1210, 1218, 1238, 1350, 1354, 1380, 1426, 1452, 1461, 1467, 1498, 1508, 1516, 1604, 1621, 3064, 3067, 3146, 3171, 3179, 3188, 3191, 3241
Zero-point energy: 92.9 kcal/mol
Entropy at 298.15 K (vibrations below 60 cm^-1 counted as 60): 441.6 J/(mol K)
Rotational constants (GHz): 1.876, 0.510, 0.439